**Computed acidities (isolated molecules, 298.15 K, from a machine-learned potential, ±0.03 eV)**

**CC(C)(C)C(=O)CCC(=O)c1ccccc1**

ion formed: atom, deprotonation enthalpy (eV)
CC(C)(C)C(=O)[CH-]CC(=O)c1ccccc1: C, 15.224
CC(C)(C)C(=O)C[CH-]C(=O)c1ccccc1: C, 15.278

**CC(C)C(=O)CCC(=O)c1ccc([N+](=O)[O-])cc1**

CC(C)C(=O)C[CH-]C(=O)c1ccc([N+](=O)[O-])cc1: C, 14.750
CC(C)C(=O)[CH-]CC(=O)c1ccc([N+](=O)[O-])cc1: C, 14.871